Computed geometry (gas phase, Å, at the energy minimum):

**CC(=O)C[C@H](C[S@](C)=O)OC(C)=O, C8H14O4S**

Rotational constants (GHz): 0.815, 0.522, 0.370

27
CC(=O)C[C@H](C[S@](C)=O)OC(C)=O
C 1.233 -0.615 0.261
H 0.118 0.202 1.875
H 2.025 0.125 0.376
H -2.368 -3.202 1.671
C 2.811 -1.610 -1.638
O 1.109 0.311 -2.219
C -2.023 -1.100 1.679
H 0.266 2.781 -2.047
O -2.167 -0.201 2.466
H 0.643 4.156 -0.973
H 2.982 -1.816 -2.691
C -0.061 -0.072 0.837
H -3.733 -2.216 2.252
H 1.502 -1.537 0.777
C -0.651 1.117 0.097
H -1.530 1.464 0.647
H 3.496 -0.838 -1.290
C -2.931 -2.283 1.527
H -0.977 0.828 -0.902
C 0.028 3.270 -1.101
H -3.338 -2.300 0.518
O -0.999 -1.168 0.803
H 2.915 -2.524 -1.057
O 1.240 2.402 0.761
H -1.028 3.537 -1.120
C 0.307 2.284 -0.006
S 1.131 -0.995 -1.505

**CC(=O)CC(=O)/C=C(\O)CO, C7H10O4**

Rotational constants (GHz): 2.298, 0.522, 0.467

21
CC(=O)CC(=O)/C=C(\O)CO
C 0.623 -1.373 -1.130
H -2.135 1.918 0.326
O 0.981 -0.729 -2.234
C -0.043 2.773 1.803
H -2.315 0.291 1.062
C 1.256 -2.727 -1.026
O -0.442 1.198 -1.346
C -0.725 0.496 -0.366
H 0.797 -3.290 -0.219
H 0.530 0.154 -2.197
H 2.316 -2.586 -0.793
C -0.205 -0.838 -0.196
H 0.665 2.892 2.616
H 1.368 -2.919 -2.944
O 1.089 -3.474 -2.211
O -0.610 0.707 2.860
C -1.614 1.051 0.726
H 0.460 2.850 0.838
H -0.469 -1.410 0.680
C -0.740 1.446 1.912
H -0.786 3.571 1.839

**O=[N+]([O-])[C@H]1C=C1CCl, C4H4ClNO2**

Rotational constants (GHz): 5.213, 0.766, 0.741

12
O=[N+]([O-])[C@H]1C=C1CCl
H 1.428 -1.716 -0.950
N -1.762 0.160 0.832
C 1.506 -0.979 -0.156
H 1.365 -1.473 0.802
C 0.135 1.311 -0.431
H 0.355 2.359 -0.483
Cl 3.152 -0.309 -0.191
H -1.588 0.065 -1.264
C 0.500 0.076 -0.324
O -1.187 0.292 1.901
C -0.957 0.313 -0.422
O -2.946 -0.098 0.687

**CC(C)O/N=C/C[C@H](F)N(C)c1nnno1, C8H14FN5O2**

Rotational constants (GHz): 0.778, 0.268, 0.227

30
CC(C)O/N=C/C[C@H](F)N(C)c1nnno1
H -0.142 -0.577 -1.701
O 0.873 -1.002 1.846
H -1.272 -0.253 -3.042
N -1.798 4.420 -1.244
H -3.122 -1.250 0.470
N -0.830 4.375 -2.021
N -2.253 3.196 -0.854
C 2.834 -0.891 0.423
C -0.647 0.199 -2.272
H 0.098 0.828 -2.743
C -1.449 2.359 -1.474
C -1.131 -0.687 0.997
O -0.541 2.954 -2.222
H -2.979 1.151 -0.015
H -1.283 -0.038 1.856
H 2.218 -0.907 -0.473
C -2.214 -0.884 -0.010
C 2.917 -1.552 2.853
H 3.785 -1.371 0.196
C -2.572 0.416 -0.704
C 2.141 -1.615 1.558
H -1.904 -1.627 -0.743
H 2.392 -2.080 3.646
F -3.570 0.130 -1.632
H 1.946 -2.652 1.279
N -0.018 -1.282 0.820
H 3.025 0.146 0.701
H 3.898 -2.005 2.719
H 3.056 -0.515 3.157
N -1.458 1.014 -1.372

**COC(=O)c1ccc(OC(C)=O)cc1, C10H10O4**

Rotational constants (GHz): 2.410, 0.286, 0.264

24
COC(=O)c1ccc(OC(C)=O)cc1
O -1.764 -1.670 -2.908
O 2.324 1.190 1.028
C -3.808 -2.666 -1.634
C 0.197 0.034 1.121
H -4.264 -2.025 -2.383
O 0.977 2.674 2.079
C 2.071 2.236 1.869
C 3.354 2.728 2.462
O -2.782 -1.958 -0.930
H 3.151 3.577 3.105
C -0.806 -0.642 0.442
H 3.820 1.927 3.032
H 2.169 0.869 -1.508
H -3.393 -3.544 -2.122
H -4.532 -2.952 -0.880
C 0.325 -0.240 -1.652
H -1.637 -1.065 0.985
C -1.791 -1.503 -1.713
C 1.328 0.442 -0.981
H 0.158 0.151 2.193
C 1.252 0.571 0.398
C -0.745 -0.782 -0.945
H 4.041 3.010 1.667
H 0.356 -0.361 -2.725